## Conformers (computed, isolated molecules, atoms numbered as in the SMILES, hydrogens last, from a machine-learned potential, ±0.1 kcal/mol)

### CP(C)/C=N\C(=O)CCc1ccccc1

conformer  shape                                                                                        energy above the lowest (kcal/mol)
1          C1-P2-C4-N5 77°; C4-N5-C6-O7 -89°; N5-C6-C8-C9 -159°; C6-C8-C9-C10 69°; C8-C9-C10-C11 78°    0.00
2          C1-P2-C4-N5 166°; C4-N5-C6-O7 61°; N5-C6-C8-C9 40°; C6-C8-C9-C10 58°; C8-C9-C10-C11 51°      0.88
3          C1-P2-C4-N5 86°; C4-N5-C6-O7 -81°; N5-C6-C8-C9 -178°; C6-C8-C9-C10 179°; C8-C9-C10-C11 -83°  1.09
4          C1-P2-C4-N5 -87°; C4-N5-C6-O7 80°; N5-C6-C8-C9 -178°; C6-C8-C9-C10 -179°; C8-C9-C10-C11 92°  1.10
5          C1-P2-C4-N5 172°; C4-N5-C6-O7 77°; N5-C6-C8-C9 -160°; C6-C8-C9-C10 75°; C8-C9-C10-C11 85°    1.23

### CP(C)/C=N/C(=O)CCl

conformer  shape                                                 energy above the lowest (kcal/mol)
1          C1-P2-C4-N5 -128°; C4-N5-C6-O7 51°; N5-C6-C8-Cl9 54°  0.00
2          C1-P2-C4-N5 28°; C4-N5-C6-O7 56°; N5-C6-C8-Cl9 58°    0.25